**Deprotonation enthalpies (calculated, isolated molecules, 298.15 K, machine-learned potential, ±2 kJ/mol)**

COC(=O)CC(CO)[Si](C)(C)C:

ion formed                    atom  deprotonation enthalpy (kJ/mol)
COC(=O)[CH-]C(CO)[Si](C)(C)C  C     1502

COC(=O)CC(CO)c1cccs1:

ion formed                atom  deprotonation enthalpy (kJ/mol)
COC(=O)[CH-]C(CO)c1cccs1  C     1491
COC(=O)CC(C[O-])c1cccs1   O     1524

COC(CO)CCC#N:

ion formed        atom  deprotonation enthalpy (kJ/mol)
COC(C[O-])CCC#N   O     1517
COC(CO)C[CH-]C#N  C     1539

COC(CO)CO:

ion formed    atom  deprotonation enthalpy (kJ/mol)
COC(C[O-])CO  O     1504